Computed forces (±0.2 kcal/mol/Å), one bond to hydrogen stretched or pressed. Atoms in the order of the SMILES, hydrogens last

molecule	bond	relaxed length (Å)	length (Å)	force on H, away from its neighbour (kcal/mol/Å)	energy above the relaxed shape (kcal/mol)
CO[C@](O)(CCCl)C(C)(C)C	O4–H15	0.961	1.153	-119.3	14.3
COc1ccc(/C=C(/NC(C)=O)C2CC2)cc1	C17–H34	1.079	0.992	91.0	3.6
c1coc(CSC[C@H]2CO2)c1	C1–H12	1.075	1.290	-100.7	13.2
C=C[C@H](O)N/C=C/c1ccc([N+](=O)[O-])cc1	C10–H26	1.079	1.186	-65.9	3.9
Fc1cccc(-c2ccccc2)c1	C13–H22	1.080	0.994	90.7	3.6
C=CO[C@H](/C=C\NC(C)=O)OC(C)=O	C9–H23	1.089	1.416	-104.5	23.1